## Calculated bond strengths (isolated molecules, 298.15 K, machine-learned potential, ±1.8 kJ/mol)

### CC(C)(C)CN=C=O

bond,radicals formed,bond dissociation enthalpy (kJ/mol)
C-C,C[C](C)C + [CH2]N=C=O,343.9
C-C,[CH3] + C[C](C)CN=C=O,373.8
C-H,CC(C)(C)[CH]N=C=O + [H],389.7
C-N,[CH2]C(C)(C)C + [N]=C=O,390.4
C-H,[CH2]C(C)(C)CN=C=O + [H],429.6

### CC(C)CN=C=O

bond,radicals formed,bond dissociation enthalpy (kJ/mol)
C-C,C[CH]C + [CH2]N=C=O,346.3
C-C,[CH3] + C[CH]CN=C=O,376.9
C-N,[CH2]C(C)C + [N]=C=O,386.9
C-H,CC(C)[CH]N=C=O + [H],387.9
C-H,C[C](C)CN=C=O + [H],411.9
C-H,[CH2]C(C)CN=C=O + [H],427.1

### CCN=C=O

bond,radicals formed,bond dissociation enthalpy (kJ/mol)
C-C,[CH3] + [CH2]N=C=O,352.1
C-N,[CH2]C + [N]=C=O,382.3
C-H,C[CH]N=C=O + [H],384.9
C-H,[CH2]CN=C=O + [H],428.8